# Bond strengths (computed, isolated molecules, 298.15 K, ±0.5 kcal/mol)

## C#Cc1cc2cccc(C3CC3)c2[nH]1

bond: radicals formed; bond dissociation enthalpy (kcal/mol)
N-H: C#CC1=Cc2cccc(C3CC3)c2[N]1 + [H]; 92.0
C-H: C#Cc1cc2cccc([C]3CC3)c2[nH]1 + [H]; 96.0
C-H: C#Cc1cc2cccc(C3[CH]C3)c2[nH]1 + [H]; 108.9
C-H: C#Cc1cc2c[c]cc(C3CC3)c2[nH]1 + [H]; 113.0
C-H: C#Cc1cc2cc[c]c(C3CC3)c2[nH]1 + [H]; 113.2
C-H: C#Cc1cc2[c]ccc(C3CC3)c2[nH]1 + [H]; 113.4
C-C: C#Cc1cc2ccc[c]c2[nH]1 + [CH]1CC1; 114.2
C-H: C#Cc1[c]c2cccc(C3CC3)c2[nH]1 + [H]; 120.4
C-H: [C]#Cc1cc2cccc(C3CC3)c2[nH]1 + [H]; 122.6
C-C: [C]#C + [c]1cc2cccc(C3CC3)c2[nH]1; 147.0

## CC(C)(CC=O)C(N)=O

C-C: C[C](C)C(N)=O + [CH2]C=O; 74.6
C-C: [CH3] + C[C](CC=O)C(N)=O; 81.9
C-C: [CH2]C(C)(C)C(N)=O + [CH]=O; 84.0
C-C: C[C](C)CC=O + N[C]=O; 84.2
C-H: CC(C)(C[C]=O)C(N)=O + [H]; 89.7
C-H: CC(C)([CH]C=O)C(N)=O + [H]; 90.7
C-N: CC(C)([C]=O)CC=O + [NH2]; 99.0
C-H: [CH2]C(C)(CC=O)C(N)=O + [H]; 101.0
N-H: CC(C)(CC=O)C([NH])=O + [H]; 113.6

## COC(CNC(C)=O)=NCCl

C-O: [CH3] + CC(=O)NCC([O])=NCCl; 74.6
C-Cl: [CH2]N=C(CNC(C)=O)OC + [Cl]; 75.1
C-N: COC(=[N])CNC(C)=O + [CH2]Cl; 80.5
C-H: COC([CH]NC(C)=O)=NCCl + [H]; 83.5
C-H: COC(CNC(C)=O)=N[CH]Cl + [H]; 88.0
C-C: CO[C]=NCCl + [CH2]NC(C)=O; 89.0
C-N: [CH2]C(=NCCl)OC + CC([NH])=O; 89.0
C-C: COC(CN[C]=O)=NCCl + [CH3]; 89.6
C-N: COC(C[NH])=NCCl + C[C]=O; 98.3
C-H: [CH2]C(=O)NCC(=NCCl)OC + [H]; 98.5
C-O: C[O] + CC(=O)NC[C]=NCCl; 98.9
C-H: [CH2]OC(CNC(C)=O)=NCCl + [H]; 99.5
N-H: COC(C[N]C(C)=O)=NCCl + [H]; 109.4

## C#CCCC(=O)OC(C)=O

C-C: C#C[CH2] + [CH2]C(=O)OC(C)=O; 74.0
C-O: C#CCC[C]=O + CC([O])=O; 89.2
C-H: C#C[CH]CC(=O)OC(C)=O + [H]; 89.6
C-C: C#CC[CH2] + CC(=O)O[C]=O; 90.2
C-O: C#CCCC([O])=O + C[C]=O; 90.2
C-C: C#CCCC(=O)O[C]=O + [CH3]; 90.6
C-H: C#CC[CH]C(=O)OC(C)=O + [H]; 94.1
C-H: C#CCCC(=O)OC([CH2])=O + [H]; 97.7
C-C: [C]#C + [CH2]CC(=O)OC(C)=O; 124.8
C-H: [C]#CCCC(=O)OC(C)=O + [H]; 133.4

## NCP(=O)(O)O

C-P: [CH2]N + O=[P](O)O; 84.0
C-N: [NH2] + [CH2]P(=O)(O)O; 85.0
C-H: N[CH]P(=O)(O)O + [H]; 87.8
N-H: [NH]CP(=O)(O)O + [H]; 101.2
O-H: NCP([O])(=O)O + [H]; 115.2
O-P: NC[P](=O)O + [OH]; 120.3

## ClCC=CC1CO1

C-Cl: [Cl] + [CH2]C=CC1CO1; 68.7
C-H: Cl[CH]C=CC1CO1 + [H]; 83.6
C-H: ClCC=C[C]1CO1 + [H]; 92.9
C-C: [CH2]Cl + [CH]=CC1CO1; 100.5
C-H: ClCC=CC1[CH]O1 + [H]; 103.8
C-C: [CH]=CCCl + [CH]1CO1; 108.6
C-H: ClCC=[C]C1CO1 + [H]; 110.2
C-H: ClC[C]=CC1CO1 + [H]; 111.0

## Clc1c[nH]c(Cc2ccccc2)n1

C-H: Clc1c[nH]c([CH]c2ccccc2)n1 + [H]; 82.7
C-C: [CH2]c1nc(Cl)c[nH]1 + [c]1ccccc1; 91.4
N-H: ClC1=C[N]C(Cc2ccccc2)=N1 + [H]; 91.5
C-C: Clc1c[nH][c]n1 + [CH2]c1ccccc1; 99.2
C-Cl: [Cl] + [c]1c[nH]c(Cc2ccccc2)n1; 100.3
C-H: Clc1c[nH]c(Cc2[c]cccc2)n1 + [H]; 112.7
C-H: Clc1c[nH]c(Cc2c[c]ccc2)n1 + [H]; 112.8
C-H: Clc1c[nH]c(Cc2cc[c]cc2)n1 + [H]; 113.1
C-H: Clc1[c][nH]c(Cc2ccccc2)n1 + [H]; 122.0